Bond dissociation enthalpies (calculated, isolated molecules, 298.15 K, ±0.6 kcal/mol)

**FC(F)(F)c1ccncc1Br**

| bond | radicals formed | bond dissociation enthalpy (kcal/mol) |
| --- | --- | --- |
| C-Br | FC(F)(F)c1[c]cncc1 + bromine atom ([Br]) | 80.2 |
| C-C | F[C](F)F + Brc1[c]ccnc1 | 106.7 |
| C-H | FC(F)(F)c1c[c]ncc1Br + hydrogen atom ([H]) | 108.8 |
| C-H | FC(F)(F)c1ccn[c]c1Br + hydrogen atom ([H]) | 109.1 |
| C-H | FC(F)(F)c1[c]cncc1Br + hydrogen atom ([H]) | 114.4 |
| C-F | fluorine atom ([F]) + F[C](F)c1ccncc1Br | 118.5 |

**O=[N+]([O-])c1ccc2ccc(Cl)nc2c1**

| bond | radicals formed | bond dissociation enthalpy (kcal/mol) |
| --- | --- | --- |
| C-N | O=[N+][O-] + Clc1ccc2cc[c]cc2n1 | 72.2 |
| C-Cl | O=[N+]([O-])c1ccc2cc[c]nc2c1 + chlorine atom ([Cl]) | 92.3 |
| C-H | O=[N+]([O-])c1ccc2[c]cc(Cl)nc2c1 + hydrogen atom ([H]) | 113.4 |
| C-H | O=[N+]([O-])c1c[c]c2ccc(Cl)nc2c1 + hydrogen atom ([H]) | 113.8 |
| C-H | O=[N+]([O-])c1ccc2c[c]c(Cl)nc2c1 + hydrogen atom ([H]) | 114.9 |
| C-H | O=[N+]([O-])c1[c]cc2ccc(Cl)nc2c1 + hydrogen atom ([H]) | 116.0 |
| C-H | O=[N+]([O-])c1[c]c2nc(Cl)ccc2cc1 + hydrogen atom ([H]) | 118.2 |